Geometry, calculated (gas phase, Å, at the energy minimum):

19
C4H10N2O3
C 0.080 0.139 -0.298
C -0.146 -2.063 1.958
H 1.524 -1.375 1.291
H -0.442 -3.000 2.428
O -0.327 1.244 -0.943
H 1.432 1.623 -1.966
O 1.249 -0.118 -0.069
N 0.230 3.302 -1.958
N -0.968 -0.629 0.069
O 1.260 -2.079 1.898
H -0.515 -1.241 2.581
H -0.247 -2.595 -0.112
C -0.814 -1.980 0.590
H -1.821 -2.388 0.662
H -1.871 -0.325 -0.245
H -0.252 3.066 -2.812
H -0.396 3.821 -1.361
H 1.273 2.438 -0.400
C 0.752 2.159 -1.311

Structure: NCOC(=O)NCCO

15
C3H7FN2O2
H -1.327 2.569 -0.431
N 0.905 -0.894 1.143
N -0.626 2.329 -1.115
H 1.861 -1.038 1.417
C -0.043 -1.889 1.466
C 0.777 -0.021 0.089
O -0.476 0.021 -0.374
H -1.646 0.696 -1.855
H 0.102 0.757 -2.215
C -0.666 0.965 -1.477
F 0.072 -3.000 0.636
H 0.129 -2.235 2.480
O 1.695 0.647 -0.328
H -1.047 -1.499 1.344
H 0.289 2.593 -0.781

Structure: NCOC(=O)NCF

13
C3H5BrClNO2
Br 0.538 2.765 1.230
H 1.128 1.283 -1.582
O 1.402 -1.073 -0.971
Cl -1.296 -2.969 -0.109
O -0.293 -0.609 0.464
H -1.284 1.496 0.107
C -0.256 -1.942 0.900
C 0.583 -0.314 -0.531
C -0.387 1.933 -0.307
H 0.749 -2.341 0.842
N 0.390 0.964 -0.978
H -0.614 2.758 -0.970
H -0.660 -1.951 1.903

Structure: O=C(NCBr)OCCl

13
C3H5BrFNO2
O 0.236 -1.089 -0.788
C 1.458 -1.764 -0.863
H 1.998 -1.686 0.075
Br -2.161 1.013 2.411
C -1.300 1.694 0.771
C 0.238 0.019 0.005
H -0.409 2.206 1.107
O 1.149 0.368 0.704
H -1.678 0.183 -0.630
H -2.023 2.372 0.338
F 2.220 -1.203 -1.846
N -0.952 0.671 -0.136
H 1.225 -2.785 -1.147

Structure: O=C(NCBr)OCF

14
C3H6BrNO2S
O 0.828 -0.348 -0.842
H 1.171 -1.437 2.750
Br 0.162 -3.290 1.441
H -0.753 -0.275 1.862
N 0.069 -0.450 1.310
H -2.149 1.671 -1.593
H -0.952 0.518 -2.247
C 0.940 -1.490 1.695
H 1.063 1.932 -1.976
O -1.058 0.729 -0.197
C 0.017 -0.056 0.001
C -1.137 1.291 -1.508
S -0.028 2.679 -1.776
H 1.828 -1.474 1.078

Structure: O=C(NCBr)OCS

15
C3H5BrN2O4
O -0.092 -1.027 0.879
C -1.702 -0.337 -1.081
Br 1.173 1.549 3.383
N -1.099 -1.248 -2.128
H 1.996 -0.314 1.950
H 0.982 1.841 0.201
H -2.486 0.216 -1.583
C 1.898 0.742 1.738
H 2.858 1.218 1.589
N 1.059 0.929 0.617
H -2.086 -0.999 -0.311
O 0.098 -1.200 -2.320
O -1.902 -1.972 -2.688
O -0.760 0.558 -0.606
C 0.062 0.044 0.360

Structure: O=C(NCBr)OC[N+](=O)[O-]